Tautomeric equilibria (computed, gas phase, 298.15 K, from a machine-learned potential, ±0.5 kcal/mol)

tautomer A: tautomer B, ΔH (A to B) (kcal/mol), ΔG (A to B) (kcal/mol)
CC(=O)NN1CC(CN)CC1=O: CC(O)=NN1CC(CN)CC1=O, 3.5, 4.8
CC(=O)NN1CC(CN)CC1=O: C=C(O)NN1CC(CN)C=C1O, 44.3, 46.0
CC(=O)NN1CC(CN)CC1=O: CC(O)=NN1CC(CN)C=C1O, 28.0, 29.6
CC(=O)NN1CC(CN)CC1=O: C=C(O)NN1CC(CN)CC1=O, 22.9, 24.1
CC(=O)NC1COC([N+](=O)[O-])C1: CC(O)=NC1COC([N+](=O)[O-])C1, 13.3, 13.1
CC(=O)NC1COC([N+](=O)[O-])C1: C=C(O)NC1C=C([NH+]([O-])O)OC1, 62.2, 62.2
CC(=O)NC1COC([N+](=O)[O-])C1: CC(=O)NC1COC(=[N+]([O-])O)C1, 15.9, 15.4
CC(=O)NC1COC([N+](=O)[O-])C1: C=C(O)NC1COC(=[N+]([O-])O)C1, 40.6, 41.0
NC(=O)C(CC1CO1)=NO: NC(=O)C(CC1CO1)N=O, 20.1, 19.9
NC(=O)C(CC1CO1)=NO: N=C(O)C(CC1CO1)N=O, 33.0, 32.8
NC(=O)C(CC1CO1)=NO: N=C(O)C(CC1CO1)=NO, 11.8, 12.5
C=C(C)C[N+](=O)[O-]: C=C(C)C=[N+]([O-])O, 8.1, 8.4
O=C(C=CC[N+](=O)[O-])CC1CC1: O=C(C=CC=[N+]([O-])O)CC1CC1, 5.5, 5.6
O=C(C=CC[N+](=O)[O-])CC1CC1: O=[N+]([O-])CC=CC(O)=CC1CC1, 5.5, 5.7
O=C(C=CC[N+](=O)[O-])CC1CC1: [O-][N+](O)=C=CC=C(O)CC1CC1, 43.6, 43.1
O=C(C=CC[N+](=O)[O-])CC1CC1: O=[N+]([O-])C=CCC(O)=CC1CC1, 8.8, 9.2
CC(C)(C)c1ccc2ccc(S)nc2c1: CC(C)(C)c1ccc2c(c1)=NC(=S)CC=2, 37.4, 37.0
CC(C)(C)c1ccc2ccc(S)nc2c1: CC(C)(C)c1ccc2ccc(=S)[nH]c2c1, -2.3, -2.0